Enthalpies of isomers of C5H6O, computed (isolated molecules, 298.15 K, from a machine-learned potential, ±1.2 kJ/mol)

isomer: relative enthalpy (kJ/mol)
C[C@H]1C=C1C=O: 208.2
C/C=C/C=C=O: 62.0
Cc1ccoc1: 0.0